Relaxed molecules, computed positions (Å). Atoms in the order of the SMILES, hydrogens last

Positions:
C1 -0.593 2.494 -0.956
N2 0.068 1.335 -0.384
C3 -0.501 0.799 0.770
C4 -0.557 -0.468 1.205
C5 -0.166 -1.716 0.521
C6 0.676 -2.714 1.195
O7 -0.733 -2.905 1.094
C8 0.841 0.561 -1.254
F9 0.067 -0.188 -2.168
H10 -1.485 2.224 -1.525
H11 -0.882 3.174 -0.157
H12 0.099 3.013 -1.618
H13 -0.912 1.568 1.411
H14 -0.965 -0.615 2.196
H15 -0.176 -1.719 -0.561
H16 1.276 -3.394 0.604
H17 1.037 -2.501 2.193
H18 1.441 -0.151 -0.693
H19 1.464 1.204 -1.871

SMILES: CN(/C=C\[C@H]1CO1)CF

Positions:
C1 -3.082 0.452 2.180
S2 -1.702 1.107 3.134
C3 -0.556 1.382 1.817
C4 0.895 1.191 2.104
C5 0.181 0.193 1.222
C6 0.446 0.204 -0.216
C7 0.421 -0.877 -0.998
S8 0.648 -0.714 -2.724
C9 2.198 -1.508 -3.021
O10 0.804 0.678 -3.034
O11 -0.366 -1.492 -3.373
H12 -3.874 0.213 2.885
H13 -3.448 1.191 1.472
H14 -2.787 -0.452 1.652
H15 -0.818 2.171 1.123
H16 1.592 1.867 1.631
H17 1.169 0.853 3.092
H18 -0.046 -0.765 1.670
H19 0.659 1.161 -0.683
H20 0.199 -1.877 -0.648
H21 2.138 -2.539 -2.684
H22 2.982 -0.964 -2.504
H23 2.350 -1.473 -4.098

SMILES: CS[C@H]1C[C@@H]1/C=C/S(C)(=O)=O